## Enthalpies of homolysis (computed, isolated molecules, 298.15 K, ±0.5 kcal/mol)

### COC(=O)c1ccc2ccc(C=O)cc2n1

bond: radicals formed | enthalpy of homolysis (kcal/mol)
C-O: methyl radical ([CH3]) + [O]C(=O)c1ccc2ccc(C=O)cc2n1 | 88.1
C-H: COC(=O)c1ccc2ccc([C]=O)cc2n1 + hydrogen atom ([H]) | 91.5
C-H: [CH2]OC(=O)c1ccc2ccc(C=O)cc2n1 + hydrogen atom ([H]) | 99.2
C-C: COC(=O)c1ccc2cc[c]cc2n1 + formyl radical ([CH]=O) | 99.2
C-C: CO[C]=O + O=Cc1ccc2cc[c]nc2c1 | 99.3
C-O: methoxy radical (C[O]) + O=[C]c1ccc2ccc(C=O)cc2n1 | 100.8
C-H: COC(=O)c1c[c]c2ccc(C=O)cc2n1 + hydrogen atom ([H]) | 113.0
C-H: COC(=O)c1ccc2[c]cc(C=O)cc2n1 + hydrogen atom ([H]) | 113.1
C-H: COC(=O)c1ccc2c[c]c(C=O)cc2n1 + hydrogen atom ([H]) | 115.1
C-H: COC(=O)c1[c]cc2ccc(C=O)cc2n1 + hydrogen atom ([H]) | 115.2
C-H: COC(=O)c1ccc2ccc(C=O)[c]c2n1 + hydrogen atom ([H]) | 115.9

### C#CC[SiH3]

C-Si: C#C[CH2] + [SiH3] | 76.4
C-H: C#C[CH][SiH3] + hydrogen atom ([H]) | 88.6
Si-H: C#CC[SiH2] + hydrogen atom ([H]) | 92.8
C-C: [C]#C + [CH2][SiH3] | 123.7
C-H: [C]#CC[SiH3] + hydrogen atom ([H]) | 132.0

### CC(=O)OCC(=O)COC(C)=O

C-O: CC([O])=O + [CH2]C(=O)COC(C)=O | 81.6
C-C: [CH2]OC(C)=O + CC(=O)OC[C]=O | 82.5
C-H: CC(=O)O[CH]C(=O)COC(C)=O + hydrogen atom ([H]) | 91.2
C-C: methyl radical ([CH3]) + CC(=O)OCC(=O)CO[C]=O | 96.7
C-H: [CH2]C(=O)OCC(=O)COC(C)=O + hydrogen atom ([H]) | 98.8
C-O: acetyl radical (C[C]=O) + CC(=O)OCC(=O)C[O] | 99.2

### NCc1cccc(C(=O)OCC2CC2)c1

C-N: amino radical ([NH2]) + [CH2]c1cccc(C(=O)OCC2CC2)c1 | 73.5
C-H: N[CH]c1cccc(C(=O)OCC2CC2)c1 + hydrogen atom ([H]) | 80.2
C-O: NCc1cccc(C([O])=O)c1 + [CH2]C1CC1 | 86.7
C-C: [CH2]N + O=C(OCC1CC1)c1c[c]ccc1 | 95.6
C-H: NCc1cccc(C(=O)O[CH]C2CC2)c1 + hydrogen atom ([H]) | 96.1
C-C: [CH2]OC(=O)c1cccc(CN)c1 + [CH]1CC1 | 98.5
N-H: [NH]Cc1cccc(C(=O)OCC2CC2)c1 + hydrogen atom ([H]) | 99.9
C-O: NCc1cccc([C]=O)c1 + [O]CC1CC1 | 100.0
C-H: NCc1cccc(C(=O)OC[C]2CC2)c1 + hydrogen atom ([H]) | 107.3
C-C: NCc1c[c]ccc1 + O=[C]OCC1CC1 | 107.4
C-H: NCc1cccc(C(=O)OCC2[CH]C2)c1 + hydrogen atom ([H]) | 109.0
C-H: NCc1c[c]cc(C(=O)OCC2CC2)c1 + hydrogen atom ([H]) | 112.5
C-H: NCc1[c]ccc(C(=O)OCC2CC2)c1 + hydrogen atom ([H]) | 112.8
C-H: NCc1[c]c(C(=O)OCC2CC2)ccc1 + hydrogen atom ([H]) | 113.6
C-H: NCc1cc[c]c(C(=O)OCC2CC2)c1 + hydrogen atom ([H]) | 113.8

### CC(=O)CC=Cc1cccc(C(C)=O)c1

C-C: acetyl radical (C[C]=O) + [CH2]C=Cc1cccc(C(C)=O)c1 | 64.5
C-H: CC(=O)[CH]C=Cc1cccc(C(C)=O)c1 + hydrogen atom ([H]) | 76.6
C-C: methyl radical ([CH3]) + CC(=O)c1cccc(C=CC[C]=O)c1 | 84.6
C-C: CC(=O)CC=Cc1cccc([C]=O)c1 + methyl radical ([CH3]) | 85.0
C-C: [CH2]C(C)=O + [CH]=Cc1cccc(C(C)=O)c1 | 96.3
C-H: [CH2]C(=O)CC=Cc1cccc(C(C)=O)c1 + hydrogen atom ([H]) | 96.4
C-H: [CH2]C(=O)c1cccc(C=CCC(C)=O)c1 + hydrogen atom ([H]) | 96.6
C-C: CC(=O)CC=Cc1c[c]ccc1 + acetyl radical (C[C]=O) | 98.0
C-H: CC(=O)CC=[C]c1cccc(C(C)=O)c1 + hydrogen atom ([H]) | 104.8
C-H: CC(=O)C[C]=Cc1cccc(C(C)=O)c1 + hydrogen atom ([H]) | 108.5
C-H: CC(=O)CC=Cc1[c]c(C(C)=O)ccc1 + hydrogen atom ([H]) | 111.5
C-H: CC(=O)CC=Cc1cc[c]c(C(C)=O)c1 + hydrogen atom ([H]) | 112.2
C-H: CC(=O)CC=Cc1[c]ccc(C(C)=O)c1 + hydrogen atom ([H]) | 112.5
C-H: CC(=O)CC=Cc1c[c]cc(C(C)=O)c1 + hydrogen atom ([H]) | 113.0
C-C: [CH]=CCC(C)=O + CC(=O)c1c[c]ccc1 | 116.9

### N#CCS(=O)(=O)NCBr

C-S: [CH2]C#N + O=[S](=O)NCBr | 63.2
C-Br: [CH2]NS(=O)(=O)CC#N + bromine atom ([Br]) | 66.7
N-S: N#CC[S](=O)=O + [NH]CBr | 77.7
C-N: N#CCS([NH])(=O)=O + [CH2]Br | 91.5
C-H: N#C[CH]S(=O)(=O)NCBr + hydrogen atom ([H]) | 96.5
C-H: N#CCS(=O)(=O)N[CH]Br + hydrogen atom ([H]) | 98.9
N-H: N#CCS(=O)(=O)[N]CBr + hydrogen atom ([H]) | 107.7
C-C: [C]#N + [CH2]S(=O)(=O)NCBr | 117.2

### C=CC=NOC

N-O: C=CC=[N] + methoxy radical (C[O]) | 55.5
C-O: C=CC=N[O] + methyl radical ([CH3]) | 63.3
C-H: [CH2]ON=CC=C + hydrogen atom ([H]) | 97.6
C-H: C=[C]C=NOC + hydrogen atom ([H]) | 102.4
C-H: C=C[C]=NOC + hydrogen atom ([H]) | 105.7
C-C: vinyl radical ([CH]=C) + [CH]=NOC | 111.4
C-H: [CH]=CC=NOC + hydrogen atom ([H]) | 112.0

### O=C(O)C1CC(CO)OC1=O

C-C: O=[C]O + O=C1[CH]CC(CO)O1 | 85.4
C-C: O=C(O)C1C[CH]OC1=O + [CH2]O | 88.4
C-H: O=C(O)[C]1CC(CO)OC1=O + hydrogen atom ([H]) | 89.5
C-H: O=C(O)C1CC([CH]O)OC1=O + hydrogen atom ([H]) | 95.3
C-O: [CH2]C1CC(C(=O)O)C(=O)O1 + hydroxyl radical ([OH]) | 96.1
C-H: O=C(O)C1C[C](CO)OC1=O + hydrogen atom ([H]) | 98.3
C-H: O=C(O)C1[CH]C(CO)OC1=O + hydrogen atom ([H]) | 100.7
O-H: [O]CC1CC(C(=O)O)C(=O)O1 + hydrogen atom ([H]) | 106.8
C-O: O=[C]C1CC(CO)OC1=O + hydroxyl radical ([OH]) | 111.0
O-H: [O]C(=O)C1CC(CO)OC1=O + hydrogen atom ([H]) | 112.1